## Reaction energies (computed, gas phase, 298.15 K, ±2 kJ/mol)

{"reaction": "C=Cc1cn[nH]n1 + bromine, BrBr = BrCC(Br)c1cn[nH]n1", "delta_h_kj_per_mol": -106}
{"reaction": "C=Cc1cn[nH]n1 + hydrogen, [H][H] = CCc1cn[nH]n1", "delta_h_kj_per_mol": -119}
{"reaction": "C=Cc1cn[nH]n1 + methane, C = ethylene, C=C + Cc1cn[nH]n1", "delta_h_kj_per_mol": 27}
{"reaction": "C=Cc1cn[nH]n1 + hydrogen bromide, Br = CC(Br)c1cn[nH]n1", "delta_h_kj_per_mol": -65}
{"reaction": "C=COCC=CO + bromine, BrBr = C=COCC(Br)C(O)Br", "delta_h_kj_per_mol": -113}
{"reaction": "C=COCC=CO + chlorine, ClCl = C=COC(Cl)C=CO + hydrogen chloride, Cl", "delta_h_kj_per_mol": -129}
{"reaction": "C=COCC=CO + hydrogen, [H][H] = CCOCC=CO", "delta_h_kj_per_mol": -112}
{"reaction": "C=COCC=CO + hydrogen, [H][H] = C=COCCCO", "delta_h_kj_per_mol": -106}
{"reaction": "N#CC(N)C(=O)NCS + chlorine, ClCl = N#CC(N)C(=O)NC(S)Cl + hydrogen chloride, Cl", "delta_h_kj_per_mol": -108}
{"reaction": "N#CC(N)C(=O)NCS + water, O = NC(=O)C(N)C(=O)NCS", "delta_h_kj_per_mol": -116}
{"reaction": "N#CC(N)C(=O)NCS + methane, C = hydrogen cyanide, C#N + CC(N)C(=O)NCS", "delta_h_kj_per_mol": 11}
{"reaction": "N#CC(N)C(=O)NCS + water, O = N#CC(N)C(=O)O + NCS", "delta_h_kj_per_mol": 36}
{"reaction": "CC(=O)CC1NC1C + methylamine, CN = CN=C(C)CC1NC1C + water, O", "delta_h_kj_per_mol": 0}
{"reaction": "CC(=O)CC1NC1C + chlorine, ClCl = CC(=O)CC1NC1CCl + hydrogen chloride, Cl", "delta_h_kj_per_mol": -117}
{"reaction": "CC(=O)CC1NC1C + hydrogen, [H][H] = CC(O)CC1NC1C", "delta_h_kj_per_mol": -68}
{"reaction": "CC(=O)CC1NC1C + hydroxylamine, NO = CC(CC1NC1C)=NO + water, O", "delta_h_kj_per_mol": -46}
{"reaction": "Nc1cccnc1CO + chlorine, ClCl = Nc1cccnc1C(O)Cl + hydrogen chloride, Cl", "delta_h_kj_per_mol": -148}
{"reaction": "Nc1cccnc1CO + nitric acid, O[N+](=O)[O-] = Nc1cc([N+](=O)[O-])cnc1CO + water, O", "delta_h_kj_per_mol": -120}
{"reaction": "Nc1cccnc1CO + chlorine, ClCl = Nc1c(Cl)ccnc1CO + hydrogen chloride, Cl", "delta_h_kj_per_mol": -127}
{"reaction": "Nc1cccnc1CO + nitric acid, O[N+](=O)[O-] = Nc1c([N+](=O)[O-])ccnc1CO + water, O", "delta_h_kj_per_mol": -125}
{"reaction": "CSc1ccc[nH]1 + chlorine, ClCl = CSc1cc(Cl)c[nH]1 + hydrogen chloride, Cl", "delta_h_kj_per_mol": -114}
{"reaction": "CSc1ccc[nH]1 + nitric acid, O[N+](=O)[O-] = CSc1[nH]ccc1[N+](=O)[O-] + water, O", "delta_h_kj_per_mol": -133}
{"reaction": "CSc1ccc[nH]1 + chlorine, ClCl = CSc1ccc(Cl)[nH]1 + hydrogen chloride, Cl", "delta_h_kj_per_mol": -113}
{"reaction": "CSc1ccc[nH]1 + nitric acid, O[N+](=O)[O-] = CSc1cc([N+](=O)[O-])c[nH]1 + water, O", "delta_h_kj_per_mol": -130}
{"reaction": "C#CCSC + hydrogen, [H][H] = C=CCSC", "delta_h_kj_per_mol": -177}
{"reaction": "C#CCSC + chlorine, ClCl = C#CCSCCl + hydrogen chloride, Cl", "delta_h_kj_per_mol": -116}
{"reaction": "C#CCSC + hydrogen peroxide, OO = C#CCS(C)=O + water, O", "delta_h_kj_per_mol": -221}
{"reaction": "C#CCSC + methane, C = acetylene, C#C + CCSC", "delta_h_kj_per_mol": 24}
{"reaction": "CCc1cnsc1 + chlorine, ClCl = CCc1csnc1Cl + hydrogen chloride, Cl", "delta_h_kj_per_mol": -127}
{"reaction": "CCc1cnsc1 + chlorine, ClCl = ClCCc1cnsc1 + hydrogen chloride, Cl", "delta_h_kj_per_mol": -119}
{"reaction": "CCc1cnsc1 + nitric acid, O[N+](=O)[O-] = CCc1csnc1[N+](=O)[O-] + water, O", "delta_h_kj_per_mol": -108}
{"reaction": "CCc1cnsc1 + chlorine, ClCl = CCc1cnsc1Cl + hydrogen chloride, Cl", "delta_h_kj_per_mol": -110}